Geometry and vibrations, computed (isolated molecules, Å, at the energy minimum):

**CC(=O)N[C@@H]1CCC[C@H]1S, C7H13NOS**

23
C7H13NOS
H -0.222 2.471 1.345
C 1.485 1.010 -1.588
H 2.224 0.208 -1.630
C 0.319 0.679 -2.517
H -1.296 0.791 -0.115
H -1.450 -0.566 -2.085
O -0.855 0.465 2.411
C -0.697 -0.671 1.990
H -0.110 -1.710 3.744
C -0.441 -0.379 -1.724
C 0.851 1.044 -0.187
C -0.763 -1.877 2.892
H -0.307 1.562 -2.656
H 0.114 -1.322 -1.765
N -0.465 -0.917 0.677
H -0.480 -2.800 2.391
C -0.426 0.159 -0.291
H 1.517 0.646 0.575
H -1.780 -1.972 3.265
H 0.636 0.330 -3.498
H 1.993 1.940 -1.839
S 0.469 2.768 0.235
H -0.316 -1.861 0.370

Harmonic vibrations (cm^-1): 42, 52, 73, 92, 154, 219, 244, 308, 350, 362, 369, 388, 486, 543, 595, 637, 680, 745, 856, 892, 898, 912, 934, 968, 977, 1011, 1043, 1060, 1099, 1119, 1134, 1172, 1213, 1251, 1263, 1281, 1290, 1319, 1345, 1353, 1358, 1394, 1410, 1480, 1491, 1493, 1497, 1511, 1542, 1732, 2687, 3017, 3044, 3057, 3058, 3077, 3097, 3105, 3109, 3118, 3141, 3152, 3652
Zero-point energy: 514.1 kJ/mol
Entropy at 298.15 K (vibrations below 60 cm^-1 counted as 60): 437.6 J/(mol K)
Rotational constants (GHz): 1.706, 0.810, 0.603

**CP(C)c1cccc(O)c1C(F)(F)F, C9H10F3OP**

24
C9H10F3OP
C -0.037 -2.215 -0.883
F 0.186 -2.666 0.356
F -1.316 -2.453 -1.172
H -1.338 1.953 2.168
H 1.168 3.000 -1.387
H -0.206 2.227 0.490
C 0.935 1.949 -1.291
H -0.525 -0.653 3.603
H 0.647 -1.354 2.484
C -2.040 1.200 1.812
C -0.003 -0.500 2.658
H 2.004 1.367 -3.067
C 1.404 1.054 -2.226
F 0.681 -3.035 -1.691
H -2.623 1.606 0.987
H -2.728 0.966 2.625
H 1.410 -1.995 -2.952
C 0.331 -0.762 -1.034
C -0.160 0.160 -0.076
O 1.609 -1.070 -3.109
C 0.155 1.505 -0.225
P -1.257 -0.384 1.317
H 0.599 0.406 2.724
C 1.105 -0.305 -2.111

Harmonic vibrations (cm^-1): 39, 54, 77, 131, 157, 199, 208, 213, 243, 266, 281, 298, 322, 352, 394, 426, 465, 504, 513, 562, 586, 593, 606, 688, 710, 726, 760, 782, 806, 833, 887, 908, 912, 923, 969, 997, 1049, 1119, 1133, 1169, 1191, 1197, 1247, 1316, 1320, 1332, 1334, 1363, 1465, 1469, 1478, 1482, 1487, 1512, 1628, 1646, 3030, 3032, 3114, 3115, 3132, 3145, 3191, 3215, 3224, 3857
Zero-point energy: 462.9 kJ/mol
Entropy at 298.15 K (vibrations below 60 cm^-1 counted as 60): 486.3 J/(mol K)
Rotational constants (GHz): 0.820, 0.573, 0.388

**O=C(O)C[C@@H]1C(=O)OC[C@@H]1C1CC1, C9H12O4**

25
C9H12O4
C 0.598 0.893 -0.804
H -0.063 0.476 -2.800
H 0.885 -1.642 0.379
H 0.484 1.978 -0.883
C 2.049 0.592 -1.137
O -2.137 1.530 -0.815
H -3.505 0.309 -2.153
C -0.349 0.227 -1.777
H -0.307 -0.859 -1.706
H -1.490 -2.362 0.642
C 0.512 0.506 0.676
C -1.770 0.660 -1.565
H -1.969 -0.646 1.029
C 1.925 0.871 1.128
O 2.778 0.587 0.002
O 2.527 0.382 -2.214
C -0.270 -1.403 2.239
C -1.204 -1.408 1.059
C 0.220 -0.956 0.892
H 0.074 -2.354 2.615
H -0.422 -0.642 2.991
H -0.235 1.103 1.198
O -2.624 -0.045 -2.331
H 2.017 1.931 1.368
H 2.278 0.273 1.964

Harmonic vibrations (cm^-1): 42, 58, 72, 98, 127, 156, 192, 241, 266, 304, 335, 441, 478, 521, 567, 625, 645, 660, 726, 735, 775, 831, 840, 868, 893, 934, 945, 959, 978, 1028, 1053, 1068, 1083, 1088, 1138, 1144, 1166, 1179, 1201, 1206, 1228, 1236, 1246, 1272, 1293, 1316, 1333, 1365, 1402, 1442, 1450, 1462, 1476, 1520, 1527, 1810, 1843, 3042, 3058, 3069, 3090, 3115, 3137, 3140, 3141, 3146, 3229, 3241, 3771
Zero-point energy: 538.7 kJ/mol
Entropy at 298.15 K (vibrations below 60 cm^-1 counted as 60): 459.4 J/(mol K)
Rotational constants (GHz): 0.987, 0.705, 0.490